**Conformers, computed (gas phase, atoms numbered as in the SMILES, hydrogens last, ±0.1 kcal/mol)**

CC(=O)Nc1cccc2cc(C(C)=O)[nH]c12:

conformer: shape | relative energy (kcal/mol)
1: C1-C2-N4-C5 176°; C2-N4-C5-C6 -151°; C10-C11-C12-C13 -1°; hydrogen bond N15-H···O3 1.94 Å | 0.00
2: C1-C2-N4-C5 -176°; C2-N4-C5-C6 158°; C10-C11-C12-C13 179°; hydrogen bond N15-H···O3 1.84 Å | 1.67
3: C1-C2-N4-C5 7°; C2-N4-C5-C6 100°; C10-C11-C12-C13 0° | 3.04
4: C1-C2-N4-C5 178°; C2-N4-C5-C6 4°; C10-C11-C12-C13 0° | 3.27

CC(=O)Nc1cccc2cc(C(C)C)[nH]c12:

1: C1-C2-N4-C5 -176°; C2-N4-C5-C6 154°; C10-C11-C12-C13 6°; hydrogen bond N15-H···O3 1.88 Å | 0.00
2: C1-C2-N4-C5 -177°; C2-N4-C5-C6 157°; C10-C11-C12-C13 -121°; hydrogen bond N15-H···O3 1.86 Å | 0.14
3: C1-C2-N4-C5 -1°; C2-N4-C5-C6 -101°; C10-C11-C12-C13 -117° | 4.27
4: C1-C2-N4-C5 -174°; C2-N4-C5-C6 24°; C10-C11-C12-C13 -7° | 5.82
5: C1-C2-N4-C5 177°; C2-N4-C5-C6 -29°; C10-C11-C12-C13 121° | 6.05

CC(=O)Nc1cccc2cc(N(C)C)[nH]c12:

1: C1-C2-N4-C5 175°; C2-N4-C5-C6 -151°; C10-C11-N12-C13 -142°; hydrogen bond N15-H···O3 1.86 Å | 0.00
2: C1-C2-N4-C5 -3°; C2-N4-C5-C6 -102°; C10-C11-N12-C13 1° | 4.28
3: C1-C2-N4-C5 -178°; C2-N4-C5-C6 24°; C10-C11-N12-C13 -3° | 5.77

CC(=O)Nc1cccc2cc(S(C)(=O)=O)[nH]c12:

1: C1-C2-N4-C5 -177°; C2-N4-C5-C6 152°; C10-C11-S12-C13 -91°; hydrogen bond N16-H···O3 1.91 Å | 0.00
2: C1-C2-N4-C5 174°; C2-N4-C5-C6 -151°; C10-C11-S12-C13 91°; hydrogen bond N16-H···O3 1.92 Å | 0.04

CC(=O)Oc1cc2cccc(Br)c2[nH]1:

1: C1-C2-O4-C5 -180°; C2-O4-C5-C6 -180°; hydrogen bond N14-H···O3 2.04 Å | 0.00
2: C1-C2-O4-C5 180°; C2-O4-C5-C6 0° | 0.78
3: C1-C2-O4-C5 -2°; C2-O4-C5-C6 87° | 4.69

CC(=O)Oc1cc2cccc(C#N)c2[nH]1:

1: C1-C2-O4-C5 -180°; C2-O4-C5-C6 -180°; hydrogen bond N15-H···O3 2.03 Å | 0.00
2: C1-C2-O4-C5 180°; C2-O4-C5-C6 1° | 0.49
3: C1-C2-O4-C5 1°; C2-O4-C5-C6 -87° | 5.02